Relaxed molecules: calculated positions (Å); atoms in the order of the SMILES, hydrogens last

C=C/C=C(\N)C(=O)C1CC1

C3=C4 Z: C2 and N5 on the same side

Positions:
C1 2.54 0.39 -2.80
C2 2.17 -0.37 -1.76
C3 1.02 -0.08 -0.93
C4 0.69 -0.78 0.18
N5 1.38 -1.87 0.66
C6 -0.51 -0.44 1.01
O7 -0.65 -1.00 2.09
C8 -1.50 0.56 0.54
C9 -2.10 1.45 1.61
C10 -2.92 0.36 1.03
H11 1.99 1.28 -3.07
H12 3.40 0.13 -3.40
H13 2.75 -1.26 -1.53
H14 0.42 0.77 -1.21
H15 2.37 -1.89 0.50
H16 1.11 -2.10 1.61
H17 -1.37 0.98 -0.44
H18 -1.72 1.30 2.61
H19 -2.31 2.47 1.32
H20 -3.08 -0.51 1.64
H21 -3.70 0.62 0.33

CO[C@@H]1N[C@H]1c1ccncc1

Positions:
C1 -1.79 2.67 0.73
O2 -0.72 2.29 1.58
C3 -0.37 0.97 1.39
N4 0.95 0.59 1.82
C5 0.66 0.64 0.37
C6 0.66 -0.64 -0.37
C7 0.65 -0.66 -1.76
C8 0.60 -1.88 -2.42
N9 0.55 -3.06 -1.80
C10 0.57 -3.03 -0.47
C11 0.62 -1.87 0.29
H12 -2.06 3.69 1.00
H13 -2.65 2.02 0.88
H14 -1.48 2.63 -0.32
H15 -1.16 0.25 1.60
H16 1.45 1.42 2.10
H17 1.03 1.50 -0.18
H18 0.69 0.27 -2.33
H19 0.60 -1.91 -3.50
H20 0.54 -3.99 0.03
H21 0.65 -1.90 1.37

C=C[C@@H](S/C=C\C(F)(F)F)c1ccccc1

C3 [C@@H]: H20, S4, C11 clockwise seen from C2
C5=C6 Z: S4 and C7 on the same side

Positions:
C1 0.34 -0.07 3.00
C2 0.02 0.46 1.82
C3 0.46 -0.12 0.51
S4 -0.98 -0.68 -0.49
C5 -1.67 -1.84 0.61
C6 -2.73 -2.63 0.43
C7 -3.59 -2.69 -0.78
F8 -3.21 -1.84 -1.74
F9 -3.58 -3.93 -1.31
F10 -4.87 -2.42 -0.48
C11 1.22 0.86 -0.35
C12 2.55 0.62 -0.67
C13 3.26 1.53 -1.45
C14 2.65 2.69 -1.90
C15 1.31 2.94 -1.58
C16 0.60 2.03 -0.81
H17 0.95 -0.96 3.06
H18 0.02 0.38 3.92
H19 -0.58 1.36 1.76
H20 1.09 -0.99 0.69
H21 -1.16 -1.89 1.57
H22 -3.03 -3.30 1.23
H23 3.03 -0.28 -0.32
H24 4.29 1.33 -1.69
H25 3.20 3.39 -2.51
H26 0.83 3.83 -1.94
H27 -0.43 2.22 -0.57

O=CC(=O)CC(=O)F

Positions:
O1 -0.39 0.68 1.98
C2 0.46 1.13 1.26
C3 0.95 0.36 0.04
O4 1.95 0.72 -0.53
C5 0.14 -0.85 -0.37
C6 -1.20 -0.42 -0.89
O7 -1.59 0.69 -1.06
F8 -1.96 -1.48 -1.19
H9 0.98 2.08 1.43
H10 0.67 -1.40 -1.15
H11 -0.02 -1.51 0.48

C/N=C(\Cc1cccs1)C(C)(C)C

N2=C3 E: C1 and C10 on opposite sides

Positions:
C1 -0.73 1.80 -2.02
N2 -1.25 0.70 -1.24
C3 -0.48 -0.17 -0.73
C4 1.03 -0.17 -0.87
C5 1.69 0.78 0.09
C6 1.14 1.81 0.81
C7 2.09 2.50 1.61
C8 3.35 1.99 1.49
S9 3.38 0.67 0.40
C10 -1.10 -1.32 0.07
C11 -0.90 -2.62 -0.71
C12 -0.42 -1.43 1.44
C13 -2.59 -1.09 0.28
H14 -1.18 1.77 -3.01
H15 -1.05 2.74 -1.55
H16 0.36 1.84 -2.13
H17 1.41 -1.18 -0.68
H18 1.31 0.08 -1.89
H19 0.09 2.05 0.77
H20 1.84 3.34 2.25
H21 4.25 2.32 1.98
H22 0.15 -2.87 -0.85
H23 -1.37 -2.56 -1.69
H24 -1.36 -3.45 -0.17
H25 0.66 -1.60 1.36
H26 -0.57 -0.53 2.03
H27 -0.85 -2.27 1.98
H28 -3.00 -1.92 0.86
H29 -2.78 -0.16 0.81
H30 -3.12 -1.04 -0.68

FC(F)COCOCS

Positions:
F1 3.59 -0.84 -0.75
C2 2.38 -1.29 -0.33
F3 2.43 -1.38 1.03
C4 1.31 -0.31 -0.75
O5 0.03 -0.82 -0.43
C6 -0.49 -0.33 0.78
O7 -0.80 1.04 0.70
C8 -1.84 1.34 -0.20
S9 -3.48 0.81 0.34
H10 2.22 -2.29 -0.72
H11 1.37 -0.18 -1.83
H12 1.50 0.65 -0.27
H13 -1.39 -0.92 0.96
H14 0.22 -0.43 1.59
H15 -1.82 2.42 -0.33
H16 -1.68 0.86 -1.16
H17 -3.57 1.66 1.37

CS/C=C\C=C/c1ccncc1

C3=C4 Z: S2 and C5 on the same side
C5=C6 Z: C4 and C7 on the same side

Positions:
C1 -3.01 1.17 3.88
S2 -2.87 0.52 2.21
C3 -1.19 0.87 1.91
C4 -0.44 0.28 0.96
C5 -0.90 -0.82 0.14
C6 -0.30 -1.33 -0.95
C7 0.89 -0.80 -1.62
C8 1.80 -1.69 -2.22
C9 2.92 -1.19 -2.86
N10 3.20 0.12 -2.97
C11 2.32 0.96 -2.42
C12 1.17 0.56 -1.75
H13 -2.74 2.23 3.90
H14 -4.05 1.07 4.17
H15 -2.39 0.61 4.57
H16 -0.76 1.66 2.52
H17 0.57 0.64 0.82
H18 -1.80 -1.32 0.49
H19 -0.71 -2.23 -1.38
H20 1.63 -2.75 -2.18
H21 3.63 -1.86 -3.32
H22 2.55 2.01 -2.52
H23 0.49 1.30 -1.36

O=C(Cc1ccccc1)/N=C\C(F)(F)F

N10=C11 Z: C2 and C12 on the same side

Positions:
O1 2.81 1.84 -0.50
C2 1.98 1.24 0.14
C3 2.01 -0.27 0.36
C4 0.66 -0.93 0.25
C5 -0.18 -1.04 1.35
C6 -1.44 -1.62 1.24
C7 -1.87 -2.11 0.01
C8 -1.03 -2.02 -1.10
C9 0.22 -1.43 -0.98
N10 1.02 1.91 0.92
C11 -0.08 2.35 0.51
C12 -0.66 2.26 -0.89
F13 -1.83 1.62 -0.84
F14 0.13 1.61 -1.73
F15 -0.87 3.48 -1.37
H16 2.71 -0.67 -0.37
H17 2.42 -0.43 1.35
H18 0.15 -0.66 2.31
H19 -2.07 -1.70 2.11
H20 -2.84 -2.57 -0.08
H21 -1.36 -2.40 -2.05
H22 0.87 -1.35 -1.85
H23 -0.74 2.88 1.21